Bonds broken and formed (computed, isolated molecules, 298.15 K, bond dissociation enthalpies in kJ/mol, ±2 kJ/mol)

CSC1CCCC(C(C)C)O1 + C → CC + CCC1CCCC(SC)O1
Broken: C-C in CSC1CCCC(C(C)C)O1 372, C-H in C 438
Formed: C-C in CC 377, C-H in CCC1CCCC(SC)O1 419
ΔH = 810 - 796 = 14 kJ/mol

NC(=O)c1ccc2nc(O)[nH]c2c1 + [H][H] → O=Cc1ccc2nc(O)[nH]c2c1 + N
Broken: C-N in NC(=O)c1ccc2nc(O)[nH]c2c1 409, H-H in [H][H] 435
Formed: C-H in O=Cc1ccc2nc(O)[nH]c2c1 381, N-H in N 449
ΔH = 844 - 830 = 14 kJ/mol

NC(=O)c1cscc1C(F)(F)F + O → NO + O=Cc1cscc1C(F)(F)F
Broken: N-C in NC(=O)c1cscc1C(F)(F)F 414, O-H in O 496
Formed: N-O in NO 266, C-H in O=Cc1cscc1C(F)(F)F 383
ΔH = 910 - 649 = 261 kJ/mol